Relaxed molecules, computed positions (Å). Atoms in no particular order

C1: at (-0.201, 2.555, -0.626)
H2: at (0.549, -3.170, 3.415)
H3: at (-1.071, 2.465, 0.022)
N4: at (-0.029, 1.342, -1.392)
H5: at (0.674, 2.773, -0.006)
N6: at (-0.369, -1.659, 2.335)
F7: at (-0.217, -3.920, 1.743)
C8: at (0.670, 1.472, -2.653)
H9: at (0.041, -2.193, 0.376)
C10: at (0.029, 0.157, -0.733)
H11: at (1.707, 1.793, -2.515)
H12: at (-0.408, 0.742, 1.281)
F13: at (-1.433, -3.308, 3.435)
C14: at (-0.302, -3.002, 2.758)
H15: at (-0.364, 3.384, -1.311)
C16: at (-0.167, -1.398, 1.096)
H17: at (0.162, 2.203, -3.279)
H18: at (0.668, 0.515, -3.168)
H19: at (0.258, -0.692, -1.367)
C20: at (-0.198, -0.057, 0.586)

Bonds of each atom but hydrogen, with their lengths:
C1: H3 1.089, N4 1.445, H5 1.094, H15 1.088
N4: C1 1.445, C8 1.448, C10 1.357
N6: C14 1.410, C16 1.282
F7: C14 1.371
C8: N4 1.448, H11 1.094, H17 1.088, H18 1.087
C10: N4 1.357, H19 1.084, C20 1.355
F13: C14 1.353
C14: H2 1.088, N6 1.410, F7 1.371, F13 1.353
C16: N6 1.282, H9 1.093, C20 1.435
C20: C10 1.355, H12 1.080, C16 1.435

Double bonds: N6=C16, C10=C20

SMILES: CN(C)/C=C/C=N/C(F)F

Atoms in the order of the SMILES: C1, N4, C8, C10, C20, C16, N6, C14, F13, F7

---

C1: at (0.374, -0.345, -0.339)
H2: at (0.826, 0.023, 2.267)
C3: at (0.274, -1.447, 0.740)
H4: at (-0.585, -2.092, 0.548)
C5: at (-0.072, -0.349, 1.770)
H6: at (-0.827, -0.573, 2.519)
H7: at (-0.278, 2.517, -0.300)
H8: at (0.966, 2.136, 0.872)
H9: at (-1.160, -0.988, -1.674)
C10: at (-0.458, 0.571, 0.589)
H11: at (-1.522, 0.455, 0.358)
H12: at (-0.142, 0.287, -2.319)
H13: at (1.761, -1.339, -2.533)
H14: at (1.148, -2.067, 0.928)
C15: at (-0.126, -0.639, -1.736)
C16: at (0.729, -1.681, -2.443)
H17: at (0.739, -2.616, -1.883)
H18: at (1.402, 0.032, -0.381)
H19: at (0.358, -1.895, -3.445)
C20: at (-0.103, 2.042, 0.668)
N21: at (-0.821, 2.809, 1.683)
H22: at (-0.668, 2.396, 2.595)
H23: at (-1.817, 2.761, 1.513)

Bonds of each atom but hydrogen, with their lengths:
C1: C3 1.546, C10 1.547, C15 1.513, H18 1.096
C3: C1 1.546, H4 1.091, C5 1.545, H14 1.088
C5: H2 1.092, C3 1.545, H6 1.087, C10 1.546
C10: C1 1.547, C5 1.546, H11 1.095, C20 1.515
C15: C1 1.513, H9 1.093, H12 1.094, C16 1.522
C16: H13 1.091, C15 1.522, H17 1.090, H19 1.090
C20: H7 1.092, H8 1.092, C10 1.515, N21 1.461
N21: C20 1.461, H22 1.013, H23 1.012

SMILES: CC[C@@H]1CC[C@H]1CN

Atoms in the order of the SMILES: C16, C15, C1, C3, C5, C10, C20, N21